# Computed bonds broken and formed (gas phase, 298.15 K, bond dissociation enthalpies in kJ/mol, ±2 kJ/mol)

C1CSCCC2NC2C1 + ClCl → ClC1CSCCC2NC2C1 + Cl: ΔH -138.1 kJ/mol
  broken: C-H in C1CSCCC2NC2C1 406.7, Cl-Cl in ClCl 242.0
  formed: C-Cl in ClC1CSCCC2NC2C1 355.7, H-Cl in Cl 431.1

C1CSCSC1 + C → CC1CCSCS1 + [H][H]: ΔH 42.3 kJ/mol
  broken: C-H in C1CSCSC1 391.2, C-H in C 438.0
  formed: C-C in CC1CCSCS1 351.5, H-H in [H][H] 435.4

C1Cc2nnoc2C1 + F → FC1Cc2nnoc2C1 + [H][H]: ΔH 76.4 kJ/mol
  broken: C-H in C1Cc2nnoc2C1 407.1, F-H in F 570.3
  formed: C-F in FC1Cc2nnoc2C1 465.6, H-H in [H][H] 435.4